A relaxed molecule: calculated positions (Å); atoms in the order of the SMILES, hydrogens last

13
C4H6ClNO
C 0.841 -0.144 2.075
C 0.067 0.129 0.818
O -0.964 0.768 0.799
C 0.648 -0.449 -0.446
N 0.162 -0.380 -1.619
C -1.073 0.308 -1.868
Cl -1.483 0.179 -3.602
H 0.368 0.351 2.916
H 0.881 -1.220 2.252
H 1.869 0.201 1.965
H 1.587 -0.990 -0.338
H -1.901 -0.122 -1.313
H -1.002 1.366 -1.637

Bonds of each atom but hydrogen, with their lengths:
C1: C2 1.501, H8 1.084, H9 1.091, H10 1.090
C2: C1 1.501, O3 1.213, C4 1.506
O3: C2 1.213
C4: C2 1.506, N5 1.272, H11 1.089
N5: C4 1.272, C6 1.435
C6: N5 1.435, Cl7 1.786, H12 1.086, H13 1.085
Cl7: C6 1.786

Double bonds: C2=O3, C4=N5

SMILES: CC(=O)/C=N\CCl